## Calculated conformers of C=CNc1ccco1 (gas phase, atoms numbered as in the SMILES, hydrogens last, machine-learned potential, ±0.004 eV)

conformer,shape,relative energy (eV)
1,C1-C2-N3-C4 -179°; C2-N3-C4-C5 -1°,0.000
2,C1-C2-N3-C4 0°; C2-N3-C4-C5 -1°,0.008
3,C1-C2-N3-C4 -179°; C2-N3-C4-C5 179°,0.026
4,C1-C2-N3-C4 11°; C2-N3-C4-C5 113°,0.062